Geometry and vibrations, calculated (gas phase, Å, at the energy minimum)

C=CC[C@@]1(C)C[C@@H]2[C@@H](CNCN2C)CO1, C12H22N2O:

Vibrational wavenumbers, cm⁻¹: 60, 66, 102, 111, 155, 171, 212, 222, 230, 241, 284, 292, 317, 344, 385, 398, 422, 441, 475, 489, 503, 532, 572, 643, 666, 707, 769, 786, 841, 864, 878, 914, 926, 933, 949, 955, 968, 980, 991, 1024, 1032, 1054, 1063, 1068, 1102, 1131, 1146, 1150, 1158, 1186, 1191, 1208, 1215, 1242, 1253, 1288, 1298, 1304, 1313, 1323, 1336, 1352, 1357, 1370, 1376, 1390, 1400, 1412, 1418, 1423, 1456, 1459, 1474, 1484, 1487, 1492, 1496, 1499, 1503, 1508, 1520, 1521, 1693, 2958, 3003, 3016, 3028, 3031, 3040, 3046, 3049, 3061, 3070, 3078, 3080, 3086, 3098, 3113, 3118, 3122, 3135, 3139, 3168, 3232, 3509
Zero-point energy: 880.1 kJ/mol
Entropy at 298.15 K (vibrations below 60 cm^-1 counted as 60): 496.5 J/(mol K)
Rotational constants (GHz): 1.325, 0.345, 0.331

37
C=CC[C@@]1(C)C[C@@H]2[C@@H](CNCN2C)CO1
C -0.87 -4.89 0.36
H -0.11 0.45 2.85
H 1.58 -2.55 -0.71
H -1.28 -3.39 1.76
C 0.68 0.97 -0.47
H 1.01 2.12 1.32
H -0.87 -2.82 -1.24
O -0.45 -0.89 1.40
C 0.28 1.40 0.95
H -2.04 -1.97 -0.22
H -1.56 1.95 -1.67
H -0.90 -5.69 1.08
H -1.14 -0.03 -1.06
C -0.03 -1.40 0.13
N 0.51 2.05 -1.46
C -1.06 -2.47 -0.23
C -0.81 2.68 -1.35
H 1.43 3.78 -2.16
C 1.58 3.03 -1.38
C 0.32 0.19 1.88
H 2.53 2.53 -1.57
N -1.20 3.15 -0.03
H -0.61 3.92 0.25
H -1.32 2.47 1.94
H -1.87 1.33 0.72
C -0.09 -0.27 -0.91
H -0.83 3.51 -2.05
H -0.67 -5.15 -0.67
C 1.36 -2.01 0.21
C -1.10 2.07 0.94
H 1.41 -2.72 1.04
H 1.74 0.73 -0.47
H 1.66 3.55 -0.42
C -1.08 -3.62 0.72
H 2.15 -1.27 0.35
H 0.31 -0.62 -1.86
H 1.36 -0.12 2.05

C=CC[C@@]1(C)C[C@@H]2[C@H](CNCN2C)CO1, C12H22N2O:

Vibrational wavenumbers, cm⁻¹: 52, 69, 86, 125, 151, 186, 209, 220, 233, 260, 278, 311, 326, 344, 366, 383, 414, 426, 458, 490, 508, 519, 570, 601, 661, 698, 769, 782, 816, 872, 886, 908, 919, 934, 947, 964, 974, 989, 1015, 1032, 1043, 1057, 1070, 1105, 1120, 1126, 1142, 1158, 1163, 1173, 1200, 1208, 1212, 1242, 1263, 1283, 1292, 1305, 1313, 1316, 1339, 1358, 1361, 1370, 1382, 1393, 1402, 1410, 1412, 1426, 1456, 1456, 1475, 1481, 1487, 1493, 1494, 1498, 1504, 1507, 1521, 1522, 1692, 2965, 2988, 2990, 3007, 3027, 3028, 3037, 3040, 3045, 3077, 3080, 3081, 3087, 3096, 3107, 3121, 3129, 3131, 3138, 3172, 3231, 3515
Zero-point energy: 879.7 kJ/mol
Entropy at 298.15 K (vibrations below 60 cm^-1 counted as 60): 496.6 J/(mol K)
Rotational constants (GHz): 1.014, 0.409, 0.356

37
C=CC[C@@]1(C)C[C@@H]2[C@H](CNCN2C)CO1
H 0.33 0.76 -3.71
H -0.53 -1.98 3.17
H -2.27 0.62 -2.40
H 2.43 2.18 -2.03
H 2.48 1.30 -0.51
H 0.58 1.23 1.48
H -1.48 -0.66 -3.32
C 0.19 -1.31 2.68
C -0.26 0.88 -0.47
H 2.01 0.47 -2.00
H -1.04 2.76 -2.11
H 1.29 -0.13 0.61
C -1.30 0.17 -2.63
H -1.19 1.42 -0.24
H -2.43 -0.65 2.63
H 1.17 -2.87 1.49
C -0.57 -0.60 1.56
H -1.80 -2.14 -1.09
H 0.25 -0.89 -1.58
C 0.35 0.39 0.83
H -2.38 0.62 1.40
H 0.51 2.96 -2.94
C -1.57 -1.23 -0.54
H 3.43 -2.52 2.31
N -0.50 1.18 -3.32
H -2.51 -0.71 -0.34
C -0.12 2.25 -2.40
N 0.57 1.85 -1.18
C -1.79 0.09 2.15
H 0.50 -0.56 3.42
C -0.65 -0.32 -1.34
C 1.93 1.41 -1.45
O -0.97 -1.65 0.67
H 2.84 -1.15 3.40
H -1.48 0.82 2.90
C 2.61 -1.91 2.67
C 1.37 -2.10 2.22

CS(=O)(=O)CNC(=O)[C@@H](C=O)CCl, C6H10ClNO4S:

Vibrational wavenumbers, cm⁻¹: 24, 46, 51, 70, 82, 117, 164, 178, 210, 215, 257, 302, 311, 349, 352, 450, 455, 482, 521, 577, 662, 682, 696, 723, 756, 782, 839, 880, 959, 971, 988, 1014, 1046, 1086, 1135, 1176, 1201, 1249, 1264, 1285, 1324, 1329, 1338, 1360, 1382, 1435, 1442, 1453, 1464, 1479, 1584, 1736, 1782, 2958, 3006, 3064, 3085, 3106, 3161, 3169, 3183, 3186, 3534
Zero-point energy: 449.6 kJ/mol
Entropy at 298.15 K (vibrations below 60 cm^-1 counted as 60): 505.9 J/(mol K)
Rotational constants (GHz): 1.006, 0.386, 0.358

23
CS(=O)(=O)CNC(=O)[C@@H](C=O)CCl
H 2.49 -2.87 0.45
C 1.55 -1.24 -0.62
H -1.08 0.18 1.64
C -2.04 0.67 1.48
H 0.85 1.22 -0.96
H 0.72 -3.03 0.24
O -3.12 2.58 0.08
H -2.40 1.11 2.40
H 1.79 -1.71 -1.59
H -1.25 2.08 -1.87
H 3.57 -0.76 0.11
O -0.82 -1.44 -0.72
H -2.01 0.51 -1.46
C 1.54 -2.34 0.42
O -0.77 2.85 0.85
C 0.13 -0.68 -0.78
H -2.76 -0.03 1.07
N 0.02 0.64 -1.02
O 2.71 0.89 -0.62
Cl 1.30 -1.63 2.04
C -1.27 1.25 -1.16
C 2.69 -0.28 -0.35
S -1.83 2.02 0.37

C/N=C(\Cc1ccc(Cl)cc1)c1ccncc1, C14H13ClN2:

Vibrational wavenumbers, cm⁻¹: 18, 31, 40, 76, 93, 103, 138, 173, 224, 273, 284, 321, 361, 384, 392, 403, 415, 435, 492, 520, 594, 638, 643, 676, 702, 720, 754, 780, 822, 830, 845, 860, 892, 931, 965, 985, 986, 1008, 1008, 1026, 1036, 1086, 1094, 1108, 1113, 1123, 1126, 1159, 1200, 1203, 1216, 1242, 1260, 1288, 1318, 1330, 1351, 1363, 1434, 1438, 1442, 1482, 1501, 1527, 1531, 1532, 1601, 1620, 1643, 1647, 1692, 3017, 3058, 3084, 3099, 3133, 3173, 3176, 3178, 3180, 3203, 3211, 3213, 3221
Zero-point energy: 625.0 kJ/mol
Entropy at 298.15 K (vibrations below 60 cm^-1 counted as 60): 519.6 J/(mol K)
Rotational constants (GHz): 0.687, 0.227, 0.192

30
C/N=C(\Cc1ccc(Cl)cc1)c1ccncc1
H -2.57 -0.30 3.88
H 3.50 1.52 0.42
C 2.62 1.96 -0.06
H -0.62 -1.90 -0.11
N -0.47 -2.62 -3.39
H -0.48 1.80 -0.08
H -0.40 -1.12 3.04
H 1.93 2.29 0.72
H 1.13 -1.29 1.14
H 2.94 2.82 -0.63
C 1.07 -0.85 -2.84
H -1.58 -3.37 -1.83
C -0.28 0.29 1.43
H 1.86 0.24 1.54
C 1.32 0.04 -0.51
C 0.47 -1.73 -3.73
N 2.01 1.00 -0.98
C -2.10 0.16 3.02
H 0.75 -1.71 -4.78
C -2.73 1.22 2.37
C 1.07 -0.22 0.95
Cl -4.26 1.79 2.95
C -0.27 -1.82 -1.13
C -0.93 1.34 0.80
H 1.82 -0.15 -3.17
H -2.65 2.63 0.76
C -2.15 1.81 1.26
C -0.88 -0.30 2.54
C 0.70 -0.89 -1.49
C -0.82 -2.65 -2.10

C[C@@H]1CNC[C@@H](N)C[C@H]1[C@H](C)c1nccnn1, C12H21N5:

Vibrational wavenumbers, cm⁻¹: 29, 41, 54, 80, 148, 156, 177, 215, 220, 234, 242, 250, 267, 288, 312, 344, 354, 370, 391, 425, 449, 483, 529, 563, 566, 631, 643, 672, 771, 810, 815, 843, 870, 879, 885, 887, 912, 928, 972, 998, 1003, 1006, 1014, 1022, 1045, 1070, 1079, 1101, 1103, 1110, 1122, 1141, 1162, 1188, 1194, 1197, 1220, 1238, 1275, 1280, 1293, 1307, 1329, 1338, 1348, 1366, 1375, 1389, 1392, 1395, 1400, 1414, 1421, 1427, 1434, 1452, 1482, 1492, 1498, 1501, 1503, 1510, 1514, 1515, 1576, 1597, 1658, 2913, 2974, 3010, 3015, 3026, 3032, 3033, 3052, 3058, 3061, 3062, 3097, 3107, 3113, 3121, 3146, 3175, 3205, 3484, 3568, 3571
Zero-point energy: 879.4 kJ/mol
Entropy at 298.15 K (vibrations below 60 cm^-1 counted as 60): 531.0 J/(mol K)
Rotational constants (GHz): 0.709, 0.322, 0.274

38
C[C@@H]1CNC[C@@H](N)C[C@H]1[C@H](C)c1nccnn1
H 2.18 -1.74 -1.35
H -0.93 -0.52 0.04
C 1.55 -2.45 0.96
H 1.43 -3.21 1.73
C -3.26 2.07 1.36
H 0.95 0.96 1.11
N 0.78 -2.84 -0.21
H -1.26 1.21 -1.73
H -0.96 -1.97 -3.24
C -0.08 -0.06 -0.48
H 0.10 -1.24 1.95
H 1.31 2.44 -0.62
N -0.73 2.87 0.98
C -0.55 1.35 -0.92
C 1.14 -2.10 -1.42
C 1.07 0.03 0.53
H -4.28 1.75 1.52
H 0.20 3.20 -1.74
C 0.20 -0.94 -1.71
H 0.68 -0.33 -2.48
H -3.17 3.46 3.03
H -1.86 -0.70 -2.41
N -1.40 3.40 2.00
H 2.62 -2.37 0.73
H -1.53 -2.22 -1.58
C -2.65 3.01 2.19
C 1.11 -1.11 1.55
H 2.94 -0.69 2.35
H 0.89 -3.83 -0.36
N -2.60 1.54 0.35
C 0.59 2.24 -1.41
C -1.12 -1.48 -2.27
C -1.33 1.97 0.20
N 2.00 -0.85 2.68
H 1.11 1.78 -2.25
H 1.72 0.01 3.15
H 1.11 -2.79 -2.27
H 2.03 0.11 0.03

Cc1ccc(-c2ccc(O)o2)cc1, C11H10O2:

Vibrational wavenumbers, cm⁻¹: 10, 27, 70, 112, 174, 176, 284, 286, 323, 346, 388, 408, 505, 514, 604, 639, 648, 674, 700, 721, 770, 809, 828, 836, 850, 935, 962, 982, 1003, 1010, 1028, 1036, 1064, 1067, 1134, 1186, 1204, 1245, 1248, 1303, 1322, 1326, 1344, 1418, 1427, 1452, 1496, 1501, 1546, 1608, 1634, 1666, 1699, 3038, 3104, 3127, 3172, 3174, 3193, 3208, 3261, 3287, 3839
Zero-point energy: 478.2 kJ/mol
Entropy at 298.15 K (vibrations below 60 cm^-1 counted as 60): 446.1 J/(mol K)
Rotational constants (GHz): 2.768, 0.386, 0.340

23
Cc1ccc(-c2ccc(O)o2)cc1
O -3.58 -2.37 -2.21
H -1.70 -0.11 1.08
C 1.34 0.31 -0.34
H 1.51 1.92 3.90
C -0.63 -0.86 -1.28
C 1.95 1.02 0.68
C -0.05 0.93 1.97
C -2.32 -1.91 -2.19
C -1.32 -2.00 -3.10
H -4.00 -2.11 -1.39
H 1.78 3.23 2.76
C 1.93 2.16 2.93
H 0.76 -1.17 -2.92
H -1.37 -2.48 -4.06
H -0.60 1.17 2.87
C 1.27 1.35 1.85
C -0.22 -1.31 -2.50
O -1.94 -1.24 -1.08
C 0.01 -0.11 -0.21
H 1.89 0.06 -1.23
H 3.00 1.98 2.96
C -0.68 0.21 0.96
H 2.98 1.33 0.56